**Isomers of C7H10O (calculated, gas phase, 298.15 K, machine-learned potential, ±1.5 kJ/mol)**

| isomer | enthalpy above the lowest of these (kJ/mol) |
| --- | --- |
| COC[C@H]1[C@@H]2C=C[C@@H]21 | 13.5 |
| C=C[C@@H]1[C@@H]2[C@H](OC)[C@H]12 | 0.0 |